Computed positions (Å), molecules relaxed and distorted. Atoms in the order of the SMILES, hydrogens last

## CC(=O)CC[C@@H](CO)C1CCC1

1870 meV higher:
atom,x (Å),y (Å),z (Å)
C1,-2.890,-2.098,2.315
C2,-2.382,-0.894,1.537
O3,-3.043,-0.278,0.754
C4,-0.901,-0.523,1.975
C5,-0.305,0.559,1.046
C6,0.360,-0.146,-0.238
C7,-0.566,-0.819,-1.202
O8,-1.663,0.058,-1.642
C9,1.111,0.983,-1.002
C10,2.359,1.632,-0.348
C11,3.014,1.590,-1.759
C12,1.998,0.534,-2.183
H13,-2.477,-3.082,1.925
H14,-2.717,-1.981,3.399
H15,-4.031,-2.049,2.174
H16,-0.404,-1.366,1.966
H17,-0.893,-0.122,2.957
H18,-0.985,1.238,0.746
H19,0.506,1.013,1.549
H20,1.137,-0.871,0.025
H21,-0.101,-1.178,-2.022
H22,-1.170,-1.710,-0.556
H23,-2.277,0.208,-0.977
H24,0.432,1.734,-1.326
H25,2.815,0.929,0.331
H26,2.143,2.494,0.211
H27,4.009,1.359,-1.831
H28,2.935,2.563,-2.286
H29,1.658,0.654,-3.252
H30,2.443,-0.464,-1.999

Relaxed:
atom,x (Å),y (Å),z (Å)
C1,-2.931,-2.081,2.312
C2,-2.366,-0.896,1.579
O3,-3.033,-0.277,0.774
C4,-0.944,-0.513,1.923
C5,-0.289,0.501,0.996
C6,0.351,-0.100,-0.257
C7,-0.651,-0.796,-1.175
O8,-1.640,0.075,-1.680
C9,1.113,0.966,-1.019
C10,2.356,1.611,-0.362
C11,3.027,1.618,-1.752
C12,2.019,0.535,-2.194
H13,-2.452,-2.987,1.937
H14,-2.710,-2.017,3.377
H15,-4.002,-2.146,2.150
H16,-0.349,-1.428,2.000
H17,-0.999,-0.119,2.943
H18,-1.027,1.251,0.703
H19,0.489,1.028,1.551
H20,1.073,-0.864,0.061
H21,-0.118,-1.194,-2.040
H22,-1.110,-1.650,-0.662
H23,-2.275,0.219,-0.969
H24,0.419,1.740,-1.354
H25,2.847,0.901,0.308
H26,2.237,2.562,0.154
H27,4.088,1.380,-1.807
H28,2.848,2.558,-2.270
H29,1.612,0.591,-3.201
H30,2.418,-0.466,-2.024

## NCCCc1ccccc1

3793 meV higher:
atom,x (Å),y (Å),z (Å)
N1,-0.779,0.028,-2.705
C2,0.380,0.471,-2.095
C3,1.122,-0.707,-1.611
C4,0.472,-1.389,-0.428
C5,0.037,-0.588,0.747
C6,-1.365,0.037,0.876
C7,-1.627,1.013,1.901
C8,-0.592,1.187,2.777
C9,0.631,0.617,2.693
C10,0.915,-0.144,1.798
H11,-1.460,0.787,-3.022
H12,-0.689,-0.627,-3.588
H13,0.082,1.130,-1.379
H14,0.946,1.048,-2.852
H15,1.972,-0.251,-1.039
H16,1.258,-1.473,-2.242
H17,-0.435,-1.887,-0.810
H18,1.146,-2.186,-0.124
H19,-1.908,-0.148,0.090
H20,-2.615,1.420,1.930
H21,-0.916,1.941,3.705
H22,1.390,0.850,3.557
H23,1.842,-0.688,1.712

Relaxed:
atom,x (Å),y (Å),z (Å)
N1,-0.890,-0.092,-2.747
C2,0.322,0.453,-2.133
C3,1.146,-0.659,-1.501
C4,0.407,-1.417,-0.393
C5,0.032,-0.526,0.758
C6,-1.248,0.019,0.855
C7,-1.580,0.876,1.900
C8,-0.633,1.201,2.866
C9,0.647,0.664,2.780
C10,0.974,-0.192,1.734
H11,-1.468,0.655,-3.106
H12,-0.644,-0.671,-3.540
H13,0.014,1.156,-1.358
H14,0.954,1.003,-2.839
H15,2.065,-0.227,-1.098
H16,1.445,-1.369,-2.278
H17,-0.493,-1.865,-0.812
H18,1.045,-2.226,-0.034
H19,-1.982,-0.229,0.099
H20,-2.577,1.288,1.962
H21,-0.892,1.864,3.679
H22,1.388,0.905,3.530
H23,1.970,-0.612,1.674

## C=C[C@@H](S/C=C/CCl)C(N)=O

5010 meV higher:
atom,x (Å),y (Å),z (Å)
C1,-2.816,0.000,-2.813
C2,-1.933,-0.628,-1.886
C3,-0.728,0.086,-1.059
S4,-1.189,-0.474,0.530
C5,0.125,0.501,1.364
C6,0.772,0.000,2.497
C7,1.749,0.698,3.090
Cl8,1.333,1.172,4.885
C9,0.443,-0.219,-1.637
N10,1.065,-1.396,-1.488
O11,1.153,0.740,-2.205
H12,-3.502,-0.324,-3.327
H13,-2.882,1.243,-2.664
H14,-1.616,-1.550,-2.140
H15,-1.100,1.260,-1.140
H16,0.339,1.454,1.046
H17,0.405,-0.958,2.900
H18,2.754,0.073,3.366
H19,2.091,1.537,2.661
H20,1.938,-1.551,-1.738
H21,0.657,-1.945,-0.641

Relaxed:
atom,x (Å),y (Å),z (Å)
C1,-2.778,0.140,-2.651
C2,-1.830,-0.528,-1.997
C3,-0.820,0.145,-1.117
S4,-1.097,-0.429,0.590
C5,0.220,0.410,1.384
C6,0.808,-0.040,2.496
C7,1.857,0.741,3.201
Cl8,1.264,1.310,4.800
C9,0.604,-0.131,-1.601
N10,1.051,-1.401,-1.418
O11,1.244,0.734,-2.162
H12,-3.485,-0.374,-3.286
H13,-2.865,1.215,-2.571
H14,-1.752,-1.604,-2.090
H15,-0.952,1.224,-1.153
H16,0.507,1.361,0.949
H17,0.516,-0.988,2.931
H18,2.736,0.140,3.414
H19,2.145,1.624,2.638
H20,2.014,-1.577,-1.641
H21,0.614,-1.971,-0.715

## Nc1ccc(N[C@@H](Br)C(=O)O)cc1

9157 meV higher:
atom,x (Å),y (Å),z (Å)
N1,1.509,-0.511,3.914
C2,1.113,-0.577,2.516
C3,2.092,0.073,1.704
C4,1.807,0.283,0.217
C5,0.222,0.053,-0.134
N6,-0.048,0.338,-1.438
C7,-1.378,0.172,-1.961
Br8,-2.577,1.677,-1.232
C9,-1.415,0.658,-3.338
O10,-0.486,1.181,-3.861
O11,-2.432,-0.095,-4.059
C12,-0.731,-0.268,0.712
C13,-0.087,-0.536,2.359
H14,2.411,-0.991,3.729
H15,0.879,-1.273,4.507
H16,3.092,0.174,1.861
H17,2.293,0.783,-0.440
H18,0.386,1.088,-1.907
H19,-1.974,-0.654,-1.701
H20,-2.477,0.135,-4.760
H21,-1.762,-0.435,0.741
H22,-1.060,-1.139,2.832

Relaxed:
atom,x (Å),y (Å),z (Å)
N1,1.490,-0.630,3.871
C2,1.106,-0.431,2.540
C3,2.020,0.055,1.601
C4,1.627,0.309,0.298
C5,0.309,0.091,-0.105
N6,-0.032,0.326,-1.446
C7,-1.321,0.255,-1.914
Br8,-2.588,1.730,-1.205
C9,-1.354,0.497,-3.400
O10,-0.512,1.122,-3.989
O11,-2.417,-0.073,-3.975
C12,-0.610,-0.376,0.830
C13,-0.209,-0.639,2.135
H14,2.466,-0.845,3.987
H15,0.918,-1.297,4.363
H16,3.045,0.238,1.894
H17,2.350,0.674,-0.420
H18,0.546,0.981,-1.952
H19,-1.859,-0.636,-1.615
H20,-2.390,0.164,-4.910
H21,-1.647,-0.522,0.562
H22,-0.939,-0.993,2.851